# Calculated bond strengths (isolated molecules, 298.15 K, from a machine-learned potential, ±2 kJ/mol)

## CC(=O)CNS(=O)(=O)CN(C)C

| bond | radicals formed | bond dissociation enthalpy (kJ/mol) |
| --- | --- | --- |
| C-S | CC(=O)CN[S](=O)=O + [CH2]N(C)C | 285 |
| N-S | CC(=O)C[NH] + CN(C)C[S](=O)=O | 287 |
| C-N | C[N]CS(=O)(=O)NCC(C)=O + [CH3] (methyl radical) | 337 |
| C-C | C[C]=O (acetyl radical) + [CH2]NS(=O)(=O)CN(C)C | 341 |
| C-N | [CH2]S(=O)(=O)NCC(C)=O + C[N]C | 350 |
| C-H | CC(=O)[CH]NS(=O)(=O)CN(C)C + [H] (hydrogen atom) | 354 |
| C-N | [CH2]C(C)=O + CN(C)CS([NH])(=O)=O | 363 |
| C-C | [CH3] (methyl radical) + CN(C)CS(=O)(=O)NC[C]=O | 370 |
| C-H | CC(=O)CNS(=O)(=O)[CH]N(C)C + [H] (hydrogen atom) | 383 |
| C-H | [CH2]N(C)CS(=O)(=O)NCC(C)=O + [H] (hydrogen atom) | 394 |
| C-H | [CH2]C(=O)CNS(=O)(=O)CN(C)C + [H] (hydrogen atom) | 406 |
| N-H | CC(=O)C[N]S(=O)(=O)CN(C)C + [H] (hydrogen atom) | 448 |

## N=CCC1CC1

| bond | radicals formed | bond dissociation enthalpy (kJ/mol) |
| --- | --- | --- |
| C-H | N=C[CH]C1CC1 + [H] (hydrogen atom) | 357 |
| C-C | [CH]=N + [CH2]C1CC1 | 360 |
| C-C | [CH2]C=N + [CH]1CC1 | 368 |
| N-H | [N]=CCC1CC1 + [H] (hydrogen atom) | 374 |
| C-H | N=[C]CC1CC1 + [H] (hydrogen atom) | 417 |
| C-H | N=CC[C]1CC1 + [H] (hydrogen atom) | 446 |
| C-H | N=CCC1[CH]C1 + [H] (hydrogen atom) | 455 |